## Computed enthalpies of homolysis (isolated molecules, 298.15 K, from a machine-learned potential, ±2 kJ/mol)

### O=Cc1cccnc1Cl

bond	radicals formed	enthalpy of homolysis (kJ/mol)
C-H	O=Cc1[c]ccnc1Cl + [H]	480.9
C-H	O=Cc1c[c]cnc1Cl + [H]	478.8
C-H	O=Cc1cc[c]nc1Cl + [H]	454.0
C-C	[CH]=O + Clc1[c]cccn1	411.3
C-H	O=[C]c1cccnc1Cl + [H]	384.7
C-Cl	O=Cc1[c]nccc1 + [Cl]	382.0

### O=Cc1cccnc1O

bond	radicals formed	enthalpy of homolysis (kJ/mol)
C-O	O=Cc1[c]nccc1 + [OH]	488.4
C-H	O=Cc1c[c]cnc1O + [H]	481.4
C-H	O=Cc1[c]ccnc1O + [H]	471.8
C-H	O=Cc1cc[c]nc1O + [H]	448.1
C-C	[CH]=O + Oc1[c]cccn1	426.2
O-H	[O]c1ncccc1C=O + [H]	415.9
C-H	O=[C]c1cccnc1O + [H]	390.2

### O=Cc1cccnc1S

bond	radicals formed	enthalpy of homolysis (kJ/mol)
C-H	O=Cc1c[c]cnc1S + [H]	479.0
C-H	O=Cc1[c]ccnc1S + [H]	470.8
C-H	O=Cc1cc[c]nc1S + [H]	449.5
C-C	[CH]=O + Sc1[c]cccn1	412.5
C-H	O=[C]c1cccnc1S + [H]	380.9
S-H	O=Cc1cccnc1[S] + [H]	359.2
C-S	O=Cc1[c]nccc1 + [SH]	354.2

### O=Cc1ncccc1Cc1ccccc1

bond	radicals formed	enthalpy of homolysis (kJ/mol)
C-H	O=Cc1nc[c]cc1Cc1ccccc1 + [H]	473.2
C-H	O=Cc1ncccc1Cc1cc[c]cc1 + [H]	472.8
C-H	O=Cc1ncccc1Cc1c[c]ccc1 + [H]	471.3
C-H	O=Cc1ncc[c]c1Cc1ccccc1 + [H]	471.3
C-H	O=Cc1ncccc1Cc1[c]cccc1 + [H]	470.8
C-H	O=Cc1n[c]ccc1Cc1ccccc1 + [H]	452.3
C-H	O=[C]c1ncccc1Cc1ccccc1 + [H]	389.2
C-C	[CH]=O + [c]1ncccc1Cc1ccccc1	388.2
C-C	O=Cc1[c]cccn1 + [CH2]c1ccccc1	387.1
C-C	[CH2]c1cccnc1C=O + [c]1ccccc1	379.7
C-H	O=Cc1ncccc1[CH]c1ccccc1 + [H]	350.3